Calculated electron affinities of radicals (gas phase, 298.15 K, ±0.02 eV)

radical: anion | electron affinity (eV)
[CH2]C(=O)OCOC(=O)CC(=O)O: [CH2-]C(=O)OCOC(=O)CC(=O)O | 2.558
CC(=O)OCOC(=O)[CH]C(=O)O: CC(=O)OCOC(=O)[CH-]C(=O)O | 3.380
CC(=O)OCOC(=O)CC([O])=O: CC(=O)OCOC(=O)CC(=O)[O-] | 4.086